## Reaction energies (calculated, isolated molecules, 298.15 K, ±3 kJ/mol)

| reaction | type | ΔH (kJ/mol) | ΔG (kJ/mol) |
| --- | --- | --- | --- |
| C#Cc1ccc(NC(C)=O)nn1 + chlorine (ClCl) = C#Cc1nnc(NC(C)=O)cc1Cl + hydrogen chloride (Cl) | chlorination of the aromatic ring | -114.3 | -112.0 |
| C#Cc1ccc(NC(C)=O)nn1 + methane (C) = acetylene (C#C) + CC(=O)Nc1ccc(C)nn1 | exchange of groups with methane | 17.3 | 14.3 |
| C#Cc1ccc(NC(C)=O)nn1 + nitric acid (O[N+](=O)[O-]) = C#Cc1cc([N+](=O)[O-])c(NC(C)=O)nn1 + water (O) | nitration of the aromatic ring with nitric acid | -81.6 | -73.7 |
| C#Cc1ccc(NC(C)=O)nn1 + chlorine (ClCl) = C#Cc1cc(Cl)c(NC(C)=O)nn1 + hydrogen chloride (Cl) | chlorination of the aromatic ring | -99.3 | -94.6 |
| C#Cc1ccc(NC(C)=O)nn1 + hydrogen ([H][H]) = C=Cc1ccc(NC(C)=O)nn1 | hydrogenation of the C#C bond to C=C | -184.8 | -148.1 |
| C#Cc1ccc(NC(C)=O)nn1 + water (O) = C#Cc1ccc(N)nn1 + acetic acid (CC(=O)O) | hydrolysis of the C(=O)-N bond | 6.2 | 0.6 |
| C#Cc1ccc(NC(C)=O)nn1 + methane (C) = C#Cc1ccc(NC=O)nn1 + ethane (CC) | exchange of groups with methane | 38.7 | 38.1 |
| C#Cc1ccc(NC(C)=O)nn1 + chlorine (ClCl) = C#Cc1ccc(NC(=O)CCl)nn1 + hydrogen chloride (Cl) | chlorination of a saturated carbon | -107.4 | -102.6 |
| COc1ccc(CNC(=O)CN)cc1 + chlorine (ClCl) = COc1ccc(CNC(=O)CN)c(Cl)c1 + hydrogen chloride (Cl) | chlorination of the aromatic ring | -127.6 | -124.1 |
| COc1ccc(CNC(=O)CN)cc1 + methane (C) = methylamine (CN) + COc1ccc(CNC(C)=O)cc1 | exchange of groups with methane | 26.0 | 13.8 |
| COc1ccc(CNC(=O)CN)cc1 + chlorine (ClCl) = COc1ccc(CNC(=O)C(N)Cl)cc1 + hydrogen chloride (Cl) | chlorination of a saturated carbon | -132.9 | -128.9 |
| COc1ccc(CNC(=O)CN)cc1 + nitric acid (O[N+](=O)[O-]) = COc1ccc(CNC(=O)CN)cc1[N+](=O)[O-] + water (O) | nitration of the aromatic ring with nitric acid | -106.7 | -100.2 |
| COc1ccc(CNC(=O)CN)cc1 + chlorine (ClCl) = NCC(=O)NCc1ccc(OCCl)cc1 + hydrogen chloride (Cl) | chlorination of a saturated carbon | -126.6 | -122.7 |
| COc1ccc(CNC(=O)CN)cc1 + methane (C) = CNC(=O)CN + COc1ccc(C)cc1 | exchange of groups with methane | 19.2 | 2.1 |
| COc1ccc(CNC(=O)CN)cc1 + water (O) = COc1ccc(CN)cc1 + glycine (NCC(=O)O) | hydrolysis of the C(=O)-N bond | 33.9 | 23.5 |
| COc1ccc(CNC(=O)CN)cc1 + nitric acid (O[N+](=O)[O-]) = COc1ccc(CNC(=O)CN)c([N+](=O)[O-])c1 + water (O) | nitration of the aromatic ring with nitric acid | -126.0 | -117.9 |
| N#CCNC(=O)c1cccc([N+](=O)[O-])c1 + chlorine (ClCl) = N#CCNC(=O)c1cc([N+](=O)[O-])ccc1Cl + hydrogen chloride (Cl) | chlorination of the aromatic ring | -105.9 | -102.6 |
| N#CCNC(=O)c1cccc([N+](=O)[O-])c1 + chlorine (ClCl) = N#CC(Cl)NC(=O)c1cccc([N+](=O)[O-])c1 + hydrogen chloride (Cl) | chlorination of a saturated carbon | -102.9 | -100.2 |
| N#CCNC(=O)c1cccc([N+](=O)[O-])c1 + methane (C) = hydrogen cyanide (C#N) + CCNC(=O)c1cccc([N+](=O)[O-])c1 | exchange of groups with methane | 16.3 | 14.2 |
| N#CCNC(=O)c1cccc([N+](=O)[O-])c1 + chlorine (ClCl) = N#CCNC(=O)c1cccc([N+](=O)[O-])c1Cl + hydrogen chloride (Cl) | chlorination of the aromatic ring | -79.8 | -77.3 |
| N#CCNC(=O)c1cccc([N+](=O)[O-])c1 + water (O) = N#CCN + O=C(O)c1cccc([N+](=O)[O-])c1 | hydrolysis of the C(=O)-N bond | 10.3 | 4.0 |
| N#CCNC(=O)c1cccc([N+](=O)[O-])c1 + water (O) = NC(=O)CNC(=O)c1cccc([N+](=O)[O-])c1 | addition of water to the C≡N bond | -96.6 | -46.5 |
| N#CCNC(=O)c1cccc([N+](=O)[O-])c1 + nitric acid (O[N+](=O)[O-]) = N#CCNC(=O)c1cc([N+](=O)[O-])ccc1[N+](=O)[O-] + water (O) | nitration of the aromatic ring with nitric acid | -90.7 | -84.9 |
| N#CCNC(=O)c1cccc([N+](=O)[O-])c1 + nitric acid (O[N+](=O)[O-]) = N#CCNC(=O)c1ccc([N+](=O)[O-])c([N+](=O)[O-])c1 + water (O) | nitration of the aromatic ring with nitric acid | -73.6 | -66.9 |
| CCc1ccc2ccc(F)cc2n1 + nitric acid (O[N+](=O)[O-]) = CCc1nc2cc(F)ccc2cc1[N+](=O)[O-] + water (O) | nitration of the aromatic ring with nitric acid | -109.6 | -102.3 |
| CCc1ccc2ccc(F)cc2n1 + chlorine (ClCl) = CCc1nc2cc(F)ccc2cc1Cl + hydrogen chloride (Cl) | chlorination of the aromatic ring | -120.3 | -117.4 |
| CCc1ccc2ccc(F)cc2n1 + chlorine (ClCl) = Fc1ccc2ccc(CCCl)nc2c1 + hydrogen chloride (Cl) | chlorination of a saturated carbon | -120.8 | -117.0 |
| CCc1ccc2ccc(F)cc2n1 + methane (C) = ethane (CC) + Cc1ccc2ccc(F)cc2n1 | exchange of groups with methane | 10.4 | 5.1 |
| CCc1ccc2ccc(F)cc2n1 + nitric acid (O[N+](=O)[O-]) = CCc1cc([N+](=O)[O-])c2ccc(F)cc2n1 + water (O) | nitration of the aromatic ring with nitric acid | -105.8 | -100.1 |
| CCc1ccc2ccc(F)cc2n1 + chlorine (ClCl) = CCc1ccc2c(Cl)cc(F)cc2n1 + hydrogen chloride (Cl) | chlorination of the aromatic ring | -119.4 | -117.2 |
| CCc1ccc2ccc(F)cc2n1 + chlorine (ClCl) = CC(Cl)c1ccc2ccc(F)cc2n1 + hydrogen chloride (Cl) | chlorination of a saturated carbon | -125.5 | -121.5 |
| CS(=O)(=O)c1coc(CN)n1 + methane (C) = methylamine (CN) + Cc1nc(S(C)(=O)=O)co1 | exchange of groups with methane | 13.6 | 5.2 |
| CS(=O)(=O)c1coc(CN)n1 + chlorine (ClCl) = CS(=O)(=O)c1nc(CN)oc1Cl + hydrogen chloride (Cl) | chlorination of the aromatic ring | -97.2 | -94.4 |
| CS(=O)(=O)c1coc(CN)n1 + nitric acid (O[N+](=O)[O-]) = CS(=O)(=O)c1nc(CN)oc1[N+](=O)[O-] + water (O) | nitration of the aromatic ring with nitric acid | -64.9 | -57.6 |
| CS(=O)(=O)c1coc(CN)n1 + chlorine (ClCl) = CS(=O)(=O)c1coc(C(N)Cl)n1 + hydrogen chloride (Cl) | chlorination of a saturated carbon | -129.5 | -124.9 |
| CS(=O)(=O)c1coc(CN)n1 + chlorine (ClCl) = NCc1nc(S(=O)(=O)CCl)co1 + hydrogen chloride (Cl) | chlorination of a saturated carbon | -96.4 | -93.6 |
| NC(Cc1ccccc1)Cc1ccco1 + chlorine (ClCl) = NC(Cl)(Cc1ccccc1)Cc1ccco1 + hydrogen chloride (Cl) | chlorination of a saturated carbon | -148.8 | -143.4 |
| NC(Cc1ccccc1)Cc1ccco1 + chlorine (ClCl) = NC(Cc1ccccc1)Cc1ccc(Cl)o1 + hydrogen chloride (Cl) | chlorination of the aromatic ring | -110.8 | -107.8 |
| NC(Cc1ccccc1)Cc1ccco1 + methane (C) = 2-ethylfuran (CCc1ccco1) + NCCc1ccccc1 | exchange of groups with methane | 29.0 | 16.3 |
| NC(Cc1ccccc1)Cc1ccco1 + chlorine (ClCl) = NC(Cc1ccccc1)C(Cl)c1ccco1 + hydrogen chloride (Cl) | chlorination of a saturated carbon | -122.4 | -118.0 |
| NC(Cc1ccccc1)Cc1ccco1 + nitric acid (O[N+](=O)[O-]) = NC(Cc1ccc([N+](=O)[O-])cc1)Cc1ccco1 + water (O) | nitration of the aromatic ring with nitric acid | -128.5 | -120.6 |
| NC(Cc1ccccc1)Cc1ccco1 + chlorine (ClCl) = NC(Cc1ccco1)Cc1ccccc1Cl + hydrogen chloride (Cl) | chlorination of the aromatic ring | -124.2 | -119.9 |
| NC(Cc1ccccc1)Cc1ccco1 + nitric acid (O[N+](=O)[O-]) = NC(Cc1ccccc1)Cc1ccc([N+](=O)[O-])o1 + water (O) | nitration of the aromatic ring with nitric acid | -111.3 | -102.6 |
| NC(Cc1ccccc1)Cc1ccco1 + methane (C) = CC(N)Cc1ccco1 + toluene (Cc1ccccc1) | exchange of groups with methane | 13.9 | -0.2 |
| CN(CBr)C(=O)C[N+](=O)[O-] + chlorine (ClCl) = O=C(C[N+](=O)[O-])N(CCl)CBr + hydrogen chloride (Cl) | chlorination of a saturated carbon | -116.1 | -111.6 |
| CN(CBr)C(=O)C[N+](=O)[O-] + ammonia (N) = CN(CN)C(=O)C[N+](=O)[O-] + hydrogen bromide (Br) | exchange of bromine for amino | 7.1 | 11.0 |
| CN(CBr)C(=O)C[N+](=O)[O-] + 3 hydrogen ([H][H]) = CN(CBr)C(=O)CN + 2 water (O) | reduction of the nitro group with hydrogen | -458.1 | -445.5 |
| CN(CBr)C(=O)C[N+](=O)[O-] + methane (C) = CC[N+](=O)[O-] + CN(C=O)CBr | exchange of groups with methane | 2.0 | -8.7 |
| CN(CBr)C(=O)C[N+](=O)[O-] + hydrogen chloride (Cl) = CN(CCl)C(=O)C[N+](=O)[O-] + hydrogen bromide (Br) | exchange of bromine for chlorine | 9.7 | 9.0 |
| CN(CBr)C(=O)C[N+](=O)[O-] + chlorine (ClCl) = CN(C(=O)C[N+](=O)[O-])C(Cl)Br + hydrogen chloride (Cl) | chlorination of a saturated carbon | -99.5 | -95.0 |
| CN(CBr)C(=O)C[N+](=O)[O-] + water (O) = CNCBr + O=C(O)C[N+](=O)[O-] | hydrolysis of the C(=O)-N bond | 11.1 | 4.0 |
| CN(CBr)C(=O)C[N+](=O)[O-] + methane (C) = CC(=O)N(C)CBr + nitromethane (C[N+](=O)[O-]) | exchange of groups with methane | -11.0 | -23.0 |
| COCC(N)CS(C)(=O)=O + methane (C) = CCS(C)(=O)=O + COCCN | exchange of groups with methane | 23.4 | 12.2 |
| COCC(N)CS(C)(=O)=O + chlorine (ClCl) = COCC(N)(Cl)CS(C)(=O)=O + hydrogen chloride (Cl) | chlorination of a saturated carbon | -141.3 | -136.3 |
| COCC(N)CS(C)(=O)=O + chlorine (ClCl) = COCC(N)CS(=O)(=O)CCl + hydrogen chloride (Cl) | chlorination of a saturated carbon | -96.4 | -93.6 |
| COCC(N)CS(C)(=O)=O + methane (C) = CCOC + CS(=O)(=O)CCN | exchange of groups with methane | 24.2 | 14.3 |